**Interaction energies, computed (gas phase, molecules kept rigid in the shapes that they have in contact, zero with the same shapes far apart, ±0.4 kJ/mol)**

**S[C@@H]1CSCS1 and c1ccoc1 (furan), S···C**

distance (Å)  energy (kJ/mol)
3.35          -11
3.55          -21
3.75          -24
3.95          -22
4.15          -20
4.45          -15
4.75          -11
5.25          -7
5.75          -4
6.75          -2
7.75          -1
9.75          0

**CBr (bromomethane) and C=CC=O (acrolein), C···O**

distance (Å)  energy (kJ/mol)
2.64          -4
2.84          -8
3.04          -9
3.24          -9
3.44          -8
3.74          -6
4.04          -5
4.54          -4
5.04          -3
6.04          -2
7.04          -1
9.04          -1

**CSCC(=O)Cl and CC(C)=O (acetone), O···C**

distance (Å)  energy (kJ/mol)
2.62          -17
2.82          -26
3.02          -28
3.22          -27
3.42          -24
3.72          -19
4.02          -15
4.52          -10
5.02          -7
6.02          -3
7.02          -2
9.02          -1

**[Cl-] (chloride) and N#Cc1ccccc1 (benzonitrile), Cl···C**

distance (Å)  energy (kJ/mol)
2.97          -52
3.17          -65
3.37          -68
3.57          -66
3.77          -62
4.07          -55
4.37          -47
4.87          -37
5.37          -30
6.37          -20
7.37          -14
9.37          -9

**Cc1ccon1 and CCl (chloromethane), C···Cl**

distance (Å)  energy (kJ/mol)
3.25          -7
3.45          -15
3.65          -16
3.85          -15
4.05          -13
4.35          -10
4.65          -8
5.15          -5
5.65          -3
6.65          -2
7.65          -1
9.65          0

**[SiH3]OC[C@@H]1CO1 and c1ccccc1 (benzene), Si···C**

distance (Å)  energy (kJ/mol)
3.91          -10
4.11          -16
4.31          -17
4.51          -16
4.71          -15
5.01          -12
5.31          -9
5.81          -6
6.31          -4
7.31          -2
8.31          -1
10.31         0